## Calculated enthalpies of isomers (isolated molecules, 298.15 K)

### C10H19O3P (±0.2 kcal/mol)

isomer: enthalpy above the lowest of these (kcal/mol)
CC(=O)O[C@H]1CCC[C@@H](P(C)(C)=O)C1: 0.0
CC(=O)O[C@H]1CCC[C@H](P(C)(C)=O)C1: 0.3

### C9H14O6 (±0.7 kcal/mol)

CC(=O)OC[C@H](C)OC(=O)CCC(=O)O: 0.0
COC(=O)CC(=O)O[C@H](C)COC(C)=O: 13.6

### C7H11Cl (±0.18 kcal/mol)

C[C@H]1CCC=C[C@@H]1Cl: 0.0
C[C@H]1CCC=C[C@H]1Cl: 0.1

### C6H8N2O (±0.4 kcal/mol)

CC(=O)C[C@H]1N[C@H]1C#N: 0.0
CC(=O)C[N@]1C[C@@H]1C#N: 8.5
CC#C[C@H]1N[C@@H]1C(N)=O: 14.4
C#CC[C@H]1N[C@@H]1C(N)=O: 16.5

### C11H20S (±0.2 kcal/mol)

C=C[C@H](C[C@@H](C=C)C(C)C)SC: 0.0
C=C[C@@H](C[C@@H](C=C)C(C)C)SC: 0.1

### C12H20BN5O4 (±0.9 kcal/mol)

NC(=O)c1nn[nH]c1COB(O)[C@H]1CNC[C@@H]2COCC[C@@H]21: 0.0
OB(O)C1(Oc2ncnn2/C=N/[C@H]2CCCOCNC2)CC1: 42.4

### C11H14BrN2O3PS (±0.3 kcal/mol)

CC(=O)[C@H]1CN(P(C)C)c2nc(Br)sc2[C@@H]1C(=O)O: 0.0
CC(=O)[C@H]1CN(P(C)C)c2nc(Br)sc2[C@H]1C(=O)O: 0.3

### C9H12O (±0.5 kcal/mol)

C=C(C)c1ccc(CC)o1: 0.0
C=C(C)[C@@H]1C=C[C@@H](O)C=C1: 16.3